# Reaction enthalpies from bond strengths, calculated (isolated molecules, 298.15 K, bond dissociation enthalpies in kcal/mol, from a machine-learned potential, ±0.5 kcal/mol)

CCC([SiH3])C#N + CCl (chloromethane) → C[SiH3] + CCC(Cl)C#N; broken Si-C in CCC([SiH3])C#N 77.2, C-Cl in CCl (chloromethane) 83.6; formed Si-C in C[SiH3] 88.8, C-Cl in CCC(Cl)C#N 71.9; ΔH 160.8 - 160.7 = 0.1 kcal/mol

CN(C)C(C#N)C[SiH3] + C (methane) → C[SiH3] + CC(C#N)N(C)C; broken Si-C in CN(C)C(C#N)C[SiH3] 87.9, C-H in C (methane) 104.7; formed Si-C in C[SiH3] 88.8, C-H in CC(C#N)N(C)C 102.6; ΔH 192.6 - 191.4 = 1.2 kcal/mol

COC(=O)C(C#N)CNC(C)=O + C (methane) → CNC(C)=O (N-methylacetamide) + COC(=O)C(C)C#N; broken N-C in COC(=O)C(C#N)CNC(C)=O 99.6, C-H in C (methane) 104.7; formed N-C in CNC(C)=O (N-methylacetamide) 94.3, C-H in COC(=O)C(C)C#N 103.6; ΔH 204.3 - 197.9 = 6.4 kcal/mol

COC(=O)CC(C)C#N + Br (hydrogen bromide) → COC(=O)CC(C)Br + C#N (hydrogen cyanide); broken C-C in COC(=O)CC(C)C#N 119.3, Br-H in Br (hydrogen bromide) 87.2; formed C-Br in COC(=O)CC(C)Br 70.9, C-H in C#N (hydrogen cyanide) 126.3; ΔH 206.5 - 197.2 = 9.3 kcal/mol

COCC(C#N)CBr + Br (hydrogen bromide) → N#CC(Br)CBr + COC (dimethyl ether); broken C-C in COCC(C#N)CBr 78.6, Br-H in Br (hydrogen bromide) 87.2; formed C-Br in N#CC(Br)CBr 57.0, C-H in COC (dimethyl ether) 96.1; ΔH 165.8 - 153.1 = 12.7 kcal/mol